**Bonds broken and formed (calculated, gas phase, 298.15 K, bond dissociation enthalpies in kJ/mol, ±2 kJ/mol)**

O=CC(=O)Cc1ccccc1 + chlorine (ClCl) → O=C(Cl)C(=O)Cc1ccccc1 + hydrogen chloride (Cl)
Broken: C-H in O=CC(=O)Cc1ccccc1 368.1, Cl-Cl in chlorine (ClCl) 242.0
Formed: C-Cl in O=C(Cl)C(=O)Cc1ccccc1 334.2, H-Cl in hydrogen chloride (Cl) 431.1
ΔH = 610.1 - 765.3 = -155.2 kJ/mol